Isomers of C7H12N2O, computed (isolated molecules, 298.15 K, ±0.009 eV)

{"isomer": "CO[C@H]1CCC[C@H]1C=[N+]=[N-]", "delta_h_relative_to_the_lowest_isomer_listed_ev": 0.000}
{"isomer": "CO[C@H]1CCC[C@@H]1C=[N+]=[N-]", "delta_h_relative_to_the_lowest_isomer_listed_ev": 0.003}